Computed conformers (gas phase, atoms numbered as in the SMILES, hydrogens last, ±0.004 eV):

COC(=O)c1oc(C=O)cc1S(C)(=O)=O:

{"conformer": "1", "shape": "C1-O2-C3-O4 0°; O2-C3-C5-O6 -17°; O6-C7-C8-O9 -180°; C10-C11-S12-C13 -117°", "relative_energy_ev": 0.000}
{"conformer": "2", "shape": "C1-O2-C3-O4 -7°; O2-C3-C5-O6 158°; O6-C7-C8-O9 -180°; C10-C11-S12-C13 -109°", "relative_energy_ev": 0.037}
{"conformer": "3", "shape": "C1-O2-C3-O4 -6°; O2-C3-C5-O6 162°; O6-C7-C8-O9 -1°; C10-C11-S12-C13 -111°", "relative_energy_ev": 0.074}

COC(=O)c1oc(C=O)cc1SC:

{"conformer": "1", "shape": "C1-O2-C3-O4 0°; O2-C3-C5-O6 -1°; O6-C7-C8-O9 180°; C10-C11-S12-C13 1°", "relative_energy_ev": 0.000}
{"conformer": "2", "shape": "C1-O2-C3-O4 0°; O2-C3-C5-O6 -180°; O6-C7-C8-O9 -180°; C10-C11-S12-C13 0°", "relative_energy_ev": 0.017}
{"conformer": "3", "shape": "C1-O2-C3-O4 0°; O2-C3-C5-O6 -1°; O6-C7-C8-O9 180°; C10-C11-S12-C13 -126°", "relative_energy_ev": 0.074}
{"conformer": "4", "shape": "C1-O2-C3-O4 -2°; O2-C3-C5-O6 174°; O6-C7-C8-O9 180°; C10-C11-S12-C13 -113°", "relative_energy_ev": 0.125}

COC(=O)c1oc(CO)cc1C(=O)O:

{"conformer": "1", "shape": "C1-O2-C3-O4 0°; O2-C3-C5-O6 -1°; O6-C7-C8-O9 64°; C7-C8-O9-H20 -63°; C10-C11-C12-O13 0°; hydrogen bond O14-H···O4 1.69 Å", "relative_energy_ev": 0.000}
{"conformer": "2", "shape": "C1-O2-C3-O4 0°; O2-C3-C5-O6 0°; O6-C7-C8-O9 -179°; C7-C8-O9-H20 -178°; C10-C11-C12-O13 0°; hydrogen bond O14-H···O4 1.68 Å", "relative_energy_ev": 0.046}
{"conformer": "3", "shape": "C1-O2-C3-O4 0°; O2-C3-C5-O6 179°; O6-C7-C8-O9 -63°; C7-C8-O9-H20 63°; C10-C11-C12-O13 1°", "relative_energy_ev": 0.175}
{"conformer": "4", "shape": "C1-O2-C3-O4 6°; O2-C3-C5-O6 -151°; O6-C7-C8-O9 -68°; C7-C8-O9-H20 62°; C10-C11-C12-O13 -155°", "relative_energy_ev": 0.224}

COC(=O)c1oc(OC)cc1C(C)(C)C:

{"conformer": "1", "shape": "C1-O2-C3-O4 0°; O2-C3-C5-O6 -1°; O6-C7-O8-C9 -179°; C10-C11-C12-C13 -118°", "relative_energy_ev": 0.000}
{"conformer": "2", "shape": "C1-O2-C3-O4 0°; O2-C3-C5-O6 0°; O6-C7-O8-C9 -1°; C10-C11-C12-C13 120°", "relative_energy_ev": 0.018}
{"conformer": "3", "shape": "C1-O2-C3-O4 0°; O2-C3-C5-O6 179°; O6-C7-O8-C9 179°; C10-C11-C12-C13 -119°", "relative_energy_ev": 0.099}

COc1cc(C#N)c(C(C)(C)C)o1:

{"conformer": "1", "shape": "C1-O2-C3-C4 0°; C5-C8-C9-C10 1°", "relative_energy_ev": 0.000}
{"conformer": "2", "shape": "C1-O2-C3-C4 0°; C5-C8-C9-C10 -60°", "relative_energy_ev": 0.032}
{"conformer": "3", "shape": "C1-O2-C3-C4 -180°; C5-C8-C9-C10 0°", "relative_energy_ev": 0.079}
{"conformer": "4", "shape": "C1-O2-C3-C4 -133°; C5-C8-C9-C10 -53°", "relative_energy_ev": 0.099}

COc1cc(C(C)C)c(C(C)(C)C)o1:

{"conformer": "1", "shape": "C1-O2-C3-C4 0°; C4-C5-C6-C7 -78°; C5-C9-C10-C11 3°", "relative_energy_ev": 0.000}
{"conformer": "2", "shape": "C1-O2-C3-C4 0°; C4-C5-C6-C7 -62°; C5-C9-C10-C11 -60°", "relative_energy_ev": 0.003}
{"conformer": "3", "shape": "C1-O2-C3-C4 179°; C4-C5-C6-C7 62°; C5-C9-C10-C11 61°", "relative_energy_ev": 0.069}
{"conformer": "4", "shape": "C1-O2-C3-C4 0°; C4-C5-C6-C7 127°; C5-C9-C10-C11 -160°", "relative_energy_ev": 0.180}